Computed reaction thermochemistry (gas phase, 298.15 K, ±1.8 to 4 kJ/mol)

| reaction | reaction enthalpy (kJ/mol) | ΔG (kJ/mol) |
| --- | --- | --- |
| FC(F)(F)c1ccc(C[SiH3])cc1 + ClCl -> FC(F)(F)c1ccc(C[SiH3])cc1Cl + Cl | -109.9 | -106.5 |
| FC(F)(F)c1ccc(C[SiH3])cc1 + O[N+](=O)[O-] -> O=[N+]([O-])c1cc(C(F)(F)F)ccc1C[SiH3] + O | -111.1 | -103.7 |
| FC(F)(F)c1ccc(C[SiH3])cc1 + O[N+](=O)[O-] -> O=[N+]([O-])c1cc(C[SiH3])ccc1C(F)(F)F + O | -93.1 | -85.6 |
| FC(F)(F)c1ccc(C[SiH3])cc1 + ClCl -> FC(F)(F)c1ccc(C[SiH3])c(Cl)c1 + Cl | -121.6 | -118.3 |
| FC(F)(F)c1ccc([SiH2]CCCl)cc1 + ClCl -> FC(F)(F)c1ccc([SiH2]CCCl)c(Cl)c1 + Cl | -126.0 | -121.7 |
| FC(F)(F)c1ccc([SiH2]CCCl)cc1 + C -> Cc1ccc([SiH2]CCCl)cc1 + FC(F)F | 20.8 | 8.0 |
| FC(F)(F)c1ccc([SiH2]CCCl)cc1 + O[N+](=O)[O-] -> O=[N+]([O-])c1cc(C(F)(F)F)ccc1[SiH2]CCCl + O | -129.3 | -119.4 |
| FC(F)(F)c1ccc([SiH2]CCCl)cc1 + ClCl -> FC(F)(F)c1ccc([SiH2]CCCl)cc1Cl + Cl | -109.7 | -106.0 |
| FC(F)C[SiH2]c1ccco1 + ClCl -> FC(F)(Cl)C[SiH2]c1ccco1 + Cl | -124.0 | -118.9 |
| FC(F)C[SiH2]c1ccco1 + C -> CC[SiH2]c1ccco1 + FCF | 42.5 | 33.5 |
| FC(F)C[SiH2]c1ccco1 + ClCl -> FC(F)C(Cl)[SiH2]c1ccco1 + Cl | -101.2 | -98.0 |
| FC(F)C[SiH2]c1ccco1 + ClCl -> FC(F)C[SiH2]c1cc(Cl)co1 + Cl | -106.9 | -104.1 |
| FC(F)C[SiH3] + C -> CC[SiH3] + FCF | 41.4 | 34.8 |
| FC(F)C[SiH3] + C -> CC(F)F + C[SiH3] | -2.7 | -6.9 |
| FC(F)C[SiH3] + ClCl -> FC(F)C([SiH3])Cl + Cl | -101.7 | -99.0 |
| FC(F)C[SiH3] + ClCl -> FC(F)(Cl)C[SiH3] + Cl | -125.5 | -122.0 |